Computed reaction enthalpies from bond strengths (gas phase, 298.15 K, bond dissociation enthalpies in kJ/mol, ±1.8 kJ/mol)

CC(N)C1CC1 + hydrogen peroxide (OO) → NC(O)C1CC1 + methanol (CO); broken C-C in CC(N)C1CC1 347, O-O in hydrogen peroxide (OO) 210; formed C-O in NC(O)C1CC1 390, C-O in methanol (CO) 384; ΔH 557 - 774 = -217 kJ/mol

CC(N)CCl + hydrogen sulfide (S) → CC(N)C(S)Cl + hydrogen ([H][H]); broken C-H in CC(N)CCl 412, S-H in hydrogen sulfide (S) 380; formed C-S in CC(N)C(S)Cl 302, H-H in hydrogen ([H][H]) 435; ΔH 792 - 737 = 55 kJ/mol

CC(N)OC(F)(F)F + hydrogen peroxide (OO) → NC(CO)OC(F)(F)F + water (O); broken C-H in CC(N)OC(F)(F)F 434, O-O in hydrogen peroxide (OO) 210; formed C-O in NC(CO)OC(F)(F)F 403, H-O in water (O) 496; ΔH 644 - 899 = -255 kJ/mol

CC(N)S + bromine (BrBr) → NBr + CC(S)Br; broken N-C in CC(N)S 344, Br-Br in bromine (BrBr) 192; formed N-Br in NBr 218, C-Br in CC(S)Br 265; ΔH 536 - 483 = 53 kJ/mol

CC(N)[SiH3] + chloromethane (CCl) → methane (C) + NC([SiH3])CCl; broken H-C in CC(N)[SiH3] 413, C-Cl in chloromethane (CCl) 350; formed H-C in methane (C) 438, C-Cl in NC([SiH3])CCl 349; ΔH 763 - 787 = -24 kJ/mol